Calculated conformers of O=C(Cc1cncnn1)Oc1ccccc1 (gas phase, atoms numbered as in the SMILES, hydrogens last, from a machine-learned potential, ±0.4 kJ/mol)

| conformer | shape | ΔE (kJ/mol) |
| --- | --- | --- |
| 1 | O1-C2-C3-C4 16°; C2-C3-C4-C5 -59°; O1-C2-O10-C11 1°; C2-O10-C11-C12 -61° | 0.00 |
| 2 | O1-C2-C3-C4 20°; C2-C3-C4-C5 -63°; O1-C2-O10-C11 -1°; C2-O10-C11-C12 -65° | 0.07 |
| 3 | O1-C2-C3-C4 12°; C2-C3-C4-C5 -61°; O1-C2-O10-C11 -1°; C2-O10-C11-C12 105° | 0.27 |
| 4 | O1-C2-C3-C4 -15°; C2-C3-C4-C5 61°; O1-C2-O10-C11 0°; C2-O10-C11-C12 123° | 0.44 |
| 5 | O1-C2-C3-C4 10°; C2-C3-C4-C5 -56°; O1-C2-O10-C11 1°; C2-O10-C11-C12 -120° | 0.47 |